Calculated proton affinities (gas phase, 298.15 K, from a machine-learned potential, ±0.5 kcal/mol):

c1nc2c(o1)CSCC2:

ion formed,atom,proton affinity (kcal/mol)
c1[nH+]c2c(o1)CSCC2,N,215.1
c1nc2c(o1)C[SH+]CC2,S,196.3

c1nc2c(s1)CC2:

ion formed,atom,proton affinity (kcal/mol)
c1[nH+]c2c(s1)CC2,N,218.9

c1nc2c(s1)CCCC2:

ion formed,atom,proton affinity (kcal/mol)
c1[nH+]c2c(s1)CCCC2,N,224.3

c1nc2c(s1)CCCN2:

ion formed,atom,proton affinity (kcal/mol)
c1[nH+]c2c(s1)CCCN2,N,223.2
c1nc2c(s1)CCC[NH2+]2,N,218.1